Calculated tautomers (isolated molecules, 298.15 K, machine-learned potential, ±0.5 kcal/mol)

tautomer A: tautomer B, ΔH (A to B) (kcal/mol), ΔG (A to B) (kcal/mol), B at equilibrium (%)
N#CC1COC(=C(O)O)C1: N#CC1COC(C(=O)O)C1, -23.4, -22.1, >99
C=CC(Cl)OC=CC(=N)O: C=CC(Cl)OC=CC(N)=O, -11.5, -12.1, >99
C=C1NC(C=O)=CS1: Cc1nc(C=O)cs1, -19.7, -19.8, >99
OCNC(O)=NCS: O=C(NCO)NCS, -17.2, -17.4, >99
OCN=C(O)NCS: O=C(NCO)NCS, -15.3, -15.7, >99
CC(O)=COC(O)=NCCO: CC(=O)COC(=O)NCCO, -28.8, -28.7, >99
C=C(O)COC(O)=NCCO: CC(=O)COC(=O)NCCO, -27.2, -28.4, >99
CC(O)=COC(=O)NCCO: CC(=O)COC(=O)NCCO, -10.3, -9.8, >99
CC(=O)COC(O)=NCCO: CC(=O)COC(=O)NCCO, -18.7, -18.6, >99
CC(C)(C)c1nc2cc(S(C)(=O)=O)ccc2[nH]1: CC(C)(C)c1nc2ccc(S(C)(=O)=O)cc2[nH]1, -0.2, -0.3, 62
N=c1cnc(C2CC2)c[nH]1: Nc1cnc(C2CC2)cn1, -16.8, -16.6, >99
C#CN1CC(Br)C=C1O: C#CN1CC(Br)CC1=O, -19.8, -19.5, >99
COC(O)(C=CO)c1ccc(C#N)cc1: COC(O)(CC=O)c1ccc(C#N)cc1, -7.1, -7.4, >99
NC(=O)C=CCC(O)=CO: NC(=O)CC=CC(=O)CO, -6.9, -7.2, >99
N=C(O)CC=CC(O)=CO: NC(=O)CC=CC(=O)CO, -19.5, -18.2, >99
N=C(O)CC=CC(=O)CO: NC(=O)CC=CC(=O)CO, -12.8, -12.2, >99
NC(=O)CC=CC(O)=CO: NC(=O)CC=CC(=O)CO, -8.3, -6.7, >99
C=CC(C)CC=CO: C=CC(C)CCC=O, -8.7, -9.3, >99
CSc1cnc(-c2ccccc2)[nH]1: CSc1c[nH]c(-c2ccccc2)n1, -1.5, -1.7, 95